Reaction energies, computed (gas phase, 298.15 K, machine-learned potential, ±0.6 kcal/mol):

| reaction | ΔH (kcal/mol) |
| --- | --- |
| CN(C)C(C)(C)CBr + ClCl → CN(C)C(C)(CCl)CBr + Cl | -27.1 |
| CN(C)C(C)(C)CBr + C → CBr + CN(C)C(C)(C)C | 3.7 |
| CN(C)C(C)(C)CBr + ClCl → CN(C)C(C)(C)C(Cl)Br + Cl | -25.2 |
| CN(C)C(C)(C)CBr + C → CC + CC(CBr)N(C)C | 3.3 |
| CN(C)C(C)(C)CBr + Cl → CN(C)C(C)(C)CCl + Br | 2.1 |
| CN(C)C(C)(C)CBr + N → CN(C)C(C)(C)CN + Br | 4.2 |